Computed geometry and vibrations of CC(C)[C@@H]1CCC[C@@H](/N=C/[C@@]2(NC(=O)c3nn[nH]n3)CCOC2)O1, C15H24N6O3 (isolated molecules, Å, at the energy minimum):

48
CC(C)[C@@H]1CCC[C@@H](/N=C/[C@@]2(NC(=O)c3nn[nH]n3)CCOC2)O1 C15H24N6O3
H 2.260 -0.998 1.100
H -1.876 0.512 5.760
C -0.477 -0.371 -2.380
H -2.007 0.496 -3.648
H 0.875 1.202 -2.065
H -2.319 0.599 2.090
N 2.720 3.619 -5.070
H 0.116 1.084 1.629
H -2.544 0.306 -1.954
C -0.174 -1.741 -3.047
C -1.471 -2.083 -3.776
H -3.074 -0.526 3.213
H 0.678 -1.667 -3.718
C 0.465 0.131 1.211
H 2.514 0.740 1.276
O 0.091 0.470 -5.048
H 3.188 4.217 -5.729
H -1.447 -1.695 -4.796
H -0.465 0.967 3.731
C 0.596 1.029 -4.089
N 2.145 2.816 -3.231
N 2.895 3.742 -3.766
N 1.894 2.661 -5.440
H -0.993 -1.262 -0.431
C -1.275 -0.259 5.279
H -1.799 -1.210 5.395
N 0.381 0.711 -2.801
H 1.053 -1.510 4.650
C -0.370 -0.493 -0.886
N 0.387 0.273 -0.220
H 1.351 -2.333 3.128
O -2.488 -1.422 -3.026
H -0.998 -1.981 3.230
C -2.428 0.351 3.144
C 2.008 -0.292 3.127
C 1.040 -1.384 3.568
C 1.545 2.169 -4.259
C -0.378 -1.093 3.086
C -1.082 0.067 3.801
C 1.911 -0.100 1.618
O -0.364 -0.921 1.664
H -1.706 -3.143 -3.784
H 3.027 -0.555 3.409
C -1.965 -0.141 -2.760
H -2.930 1.179 3.645
H 1.775 0.648 3.633
H 0.043 -2.485 -2.281
H -0.331 -0.326 5.816

Harmonic vibrations (cm^-1): 17, 30, 36, 41, 51, 59, 68, 95, 117, 128, 136, 157, 181, 206, 217, 224, 228, 248, 278, 298, 314, 337, 353, 377, 391, 409, 417, 443, 475, 489, 503, 521, 540, 607, 619, 647, 650, 677, 710, 735, 742, 803, 817, 820, 858, 865, 879, 906, 911, 925, 936, 949, 958, 968, 977, 982, 998, 1010, 1036, 1055, 1058, 1061, 1072, 1095, 1106, 1116, 1120, 1125, 1130, 1166, 1172, 1179, 1190, 1198, 1203, 1224, 1234, 1240, 1261, 1280, 1292, 1294, 1302, 1312, 1332, 1338, 1348, 1354, 1364, 1370, 1371, 1377, 1390, 1394, 1400, 1404, 1406, 1410, 1426, 1465, 1481, 1487, 1489, 1494, 1498, 1506, 1506, 1513, 1518, 1521, 1525, 1585, 1720, 1749, 2996, 3028, 3030, 3032, 3037, 3039, 3041, 3044, 3051, 3052, 3068, 3088, 3100, 3102, 3106, 3108, 3112, 3116, 3122, 3127, 3133, 3145, 3529, 3655
Zero-point energy: 1067.4 kJ/mol
Entropy at 298.15 K (vibrations below 60 cm^-1 counted as 60): 662.8 J/(mol K)
Rotational constants (GHz): 0.363, 0.116, 0.097